**Bonds broken and formed (calculated, isolated molecules, 298.15 K, bond dissociation enthalpies in kJ/mol, ±2 kJ/mol)**

CC(C)CC(O)C[N+](=O)[O-] + BrBr → CBr + CC(Br)CC(O)C[N+](=O)[O-]
Broken: C-C in CC(C)CC(O)C[N+](=O)[O-] 369, Br-Br in BrBr 192
Formed: C-Br in CBr 294, C-Br in CC(Br)CC(O)C[N+](=O)[O-] 299
ΔH = 561 - 593 = -32 kJ/mol